Calculated torsional energies (gas phase, the rest relaxed at each angle, atoms numbered as in the SMILES, hydrogens last, machine-learned potential, ±0.4 kJ/mol)

**CS[C@@H]1CCC=C1C1CCC1**

C6-C7-C8-C9 angle (degrees)  energy (kJ/mol)
-120                         6.8
-60                          13.4
0                            2.7
60                           6.1
120                          0.0
180                          10.8

**FC[C@@H]1CCO1**

F1-C2-C3-C4 angle (degrees)  energy (kJ/mol)
-120                         12.3
-60                          5.0
0                            13.1
60                           5.2
120                          31.9
180                          4.3